Computed electron affinities of radicals (isolated molecules, 298.15 K, ±0.02 eV)

{"radical": "CC(C)(C)C(=O)[C]1CO1", "anion": "CC(C)(C)C(=O)[C-]1CO1", "electron_affinity_ev": 1.534}
{"radical": "C=CC([N]C=CSC)OC", "anion": "C=CC([N-]C=CSC)OC", "electron_affinity_ev": 1.789}
{"radical": "COC(=O)[C]1CCN(C=O)CC1", "anion": "COC(=O)[C-]1CCN(C=O)CC1", "electron_affinity_ev": 1.875}
{"radical": "CN(C)C1[CH]C(=O)N1", "anion": "CN(C)C1[CH-]C(=O)N1", "electron_affinity_ev": 1.887}
{"radical": "O=C([CH]F)NCCl", "anion": "O=C([CH-]F)NCCl", "electron_affinity_ev": 1.947}
{"radical": "CC(=O)[CH]NC(=O)CS(C)(=O)=O", "anion": "CC(=O)[CH-]NC(=O)CS(C)(=O)=O", "electron_affinity_ev": 2.256}
{"radical": "[CH2]C(=O)CNC(=O)CS(C)(=O)=O", "anion": "[CH2-]C(=O)CNC(=O)CS(C)(=O)=O", "electron_affinity_ev": 2.572}
{"radical": "[CH2]C(=O)Oc1cc(C(C)C)no1", "anion": "[CH2-]C(=O)Oc1cc(C(C)C)no1", "electron_affinity_ev": 2.585}
{"radical": "CC(=O)CS(=O)(=O)N[CH]S(C)(=O)=O", "anion": "CC(=O)CS(=O)(=O)N[CH-]S(C)(=O)=O", "electron_affinity_ev": 2.615}
{"radical": "C#CCC(=O)[N]c1cccc(N(C)C)c1", "anion": "C#CCC(=O)[N-]c1cccc(N(C)C)c1", "electron_affinity_ev": 2.743}
{"radical": "[CH2]S(=O)(=O)CC(=O)NCC(C)=O", "anion": "[CH2-]S(=O)(=O)CC(=O)NCC(C)=O", "electron_affinity_ev": 2.851}
{"radical": "CN(C)C1CC(=O)[N]1", "anion": "CN(C)C1CC(=O)[N-]1", "electron_affinity_ev": 2.900}
{"radical": "[CH2]S(=O)(=O)CNS(=O)(=O)CC(C)=O", "anion": "[CH2-]S(=O)(=O)CNS(=O)(=O)CC(C)=O", "electron_affinity_ev": 3.025}
{"radical": "CC(=O)CNC(=O)[CH]S(C)(=O)=O", "anion": "CC(=O)CNC(=O)[CH-]S(C)(=O)=O", "electron_affinity_ev": 3.244}
{"radical": "CC(=O)[CH]S(=O)(=O)NCS(C)(=O)=O", "anion": "CC(=O)[CH-]S(=O)(=O)NCS(C)(=O)=O", "electron_affinity_ev": 3.476}
{"radical": "O=C(CF)[N]CCl", "anion": "O=C(CF)[N-]CCl", "electron_affinity_ev": 3.536}
{"radical": "[C]#CCC(=O)Nc1cccc(N(C)C)c1", "anion": "[C-]#CCC(=O)Nc1cccc(N(C)C)c1", "electron_affinity_ev": 3.619}
{"radical": "[C]#Cc1ccnc(C(C)(C)C)n1", "anion": "[C-]#Cc1ccnc(C(C)(C)C)n1", "electron_affinity_ev": 3.734}
{"radical": "CC(=O)C[N]C(=O)CS(C)(=O)=O", "anion": "CC(=O)C[N-]C(=O)CS(C)(=O)=O", "electron_affinity_ev": 3.794}
{"radical": "CC(=O)CS(=O)(=O)[N]CS(C)(=O)=O", "anion": "CC(=O)CS(=O)(=O)[N-]CS(C)(=O)=O", "electron_affinity_ev": 4.176}